Calculated bond lengths and angles (gas phase, atoms numbered as in the SMILES, hydrogens last)

C[Si](C)(C)O/N=C/c1nncc([N+](=O)[O-])c1C(=O)[C@H]1CCOCN1

bond,length (Å)
C1-Si2,1.854
Si2-C3,1.852
Si2-C4,1.857
Si2-O5,1.696
O5-N6,1.385
N6=C7,1.276
C7-C8,1.464
C8:N9,1.335
N9:N10,1.328
N10:C11,1.325
C11:C12,1.390
C12-N13,1.466
N13=O14,1.217
N13-O15,1.225
C12:C16,1.372
C16-C17,1.520
C17=O18,1.205
C17-C19,1.513
C19-C20,1.523
C20-C21,1.522
C21-O22,1.420
O22-C23,1.415
C23-N24,1.444
C16:C8,1.412
N24-C19,1.460

angle,value (degrees)
C1-Si2-C3,112.7
C1-Si2-C4,110.5
C1-Si2-O5,108.6
C3-Si2-C4,112.6
C3-Si2-O5,102.5
C4-Si2-O5,109.6
Si2-O5-N6,110.8
O5-N6-C7,112.3
N6-C7-C8,119.0
C7-C8-N9,112.9
C7-C8-C16,123.7
N9-C8-C16,123.3
C8-N9-N10,121.1
N9-N10-C11,119.0

C[Si](C)(C)O/N=C\c1nncc([N+](=O)[O-])c1C(=O)[C@H]1CCOCN1

bond,length (Å)
C1-Si2,1.853
Si2-C3,1.855
Si2-C4,1.849
Si2-O5,1.704
O5-N6,1.387
N6=C7,1.280
C7-C8,1.478
C8:N9,1.341
N9:N10,1.324
N10:C11,1.328
C11:C12,1.386
C12-N13,1.467
N13=O14,1.220
N13-O15,1.218
C12:C16,1.378
C16-C17,1.512
C17=O18,1.207
C17-C19,1.507
C19-C20,1.540
C20-C21,1.521
C21-O22,1.415
O22-C23,1.417
C23-N24,1.437
C16:C8,1.408
N24-C19,1.451

angle,value (degrees)
C1-Si2-C3,111.5
C1-Si2-C4,112.7
C1-Si2-O5,108.9
C3-Si2-C4,112.8
C3-Si2-O5,107.9
C4-Si2-O5,102.4
Si2-O5-N6,111.9
O5-N6-C7,112.5
N6-C7-C8,128.3
C7-C8-N9,110.5
C7-C8-C16,126.7
N9-C8-C16,122.9
C8-N9-N10,121.2
N9-N10-C11,119.0

C[Si](C)(C)ONc1ccccc1

bond,length (Å)
C1-Si2,1.858
Si2-C3,1.857
Si2-C4,1.859
Si2-O5,1.679
O5-N6,1.429
N6-C7,1.415
C7:C8,1.397
C8:C9,1.386
C9:C10,1.393
C10:C11,1.388
C11:C12,1.393
C12:C7,1.390

angle,value (degrees)
C1-Si2-C3,111.6
C1-Si2-C4,110.6
C1-Si2-O5,110.0
C3-Si2-C4,111.2
C3-Si2-O5,103.1
C4-Si2-O5,110.2
Si2-O5-N6,108.4
O5-N6-C7,112.0
N6-C7-C8,117.5
N6-C7-C12,122.4
C8-C7-C12,120.0
C7-C8-C9,120.0
C8-C9-C10,120.4
C9-C10-C11,119.3